**Tautomeric equilibria (computed, gas phase, 298.15 K, machine-learned potential, ±0.4 kcal/mol)**

tautomer A: tautomer B | ΔH (A to B) (kcal/mol) | ΔG (A to B) (kcal/mol) | B at equilibrium (%)
CSBC=CO: CSBCC=O | -1.5 | -1.8 | 95
CSCC(O)=CO: CSCC(=O)CO | -6.9 | -7.2 | >99
CSCC(O)C=O: CSCC(=O)CO | -4.4 | -4.6 | >99
CSC=C(O)CO: CSCC(=O)CO | -8.6 | -8.4 | >99
NCC(CO)=C(O)NCC=O: NCC(CO)C(=O)NCC=O | -25.0 | -24.1 | >99
NCC(CO)C(O)=NCC=O: NCC(CO)C(=O)NCC=O | -15.5 | -14.5 | >99
NCC(CO)C(O)=NC=CO: NCC(CO)C(=O)NCC=O | -17.8 | -17.3 | >99
NCC(CO)=C(O)NC=CO: NCC(CO)C(=O)NCC=O | -30.4 | -28.1 | >99